Geometry and vibrations, computed (gas phase, Å, at the energy minimum)

**CC(=O)N[C@@H]1CCC[C@@H](C)C1, C9H17NO**

28
CC(=O)N[C@@H]1CCC[C@@H](C)C1
C 1.5774 1.8623 2.2446
C 0.5234 0.9929 2.8885
O 0.2620 1.0702 4.0768
N -0.1011 0.0867 2.0843
C -0.0552 0.0228 0.6352
C -1.0942 0.9319 -0.0188
C -1.0527 0.8136 -1.5387
C -1.2564 -0.6346 -1.9740
C -0.2396 -1.5824 -1.3323
C 1.1620 -1.3941 -1.9071
C -0.2582 -1.4224 0.1903
H 2.3838 1.2527 1.8378
H 1.1609 2.4531 1.4295
H 1.9745 2.5244 3.0056
H -0.8366 -0.4228 2.5495
H 0.9396 0.3467 0.3263
H -2.0834 0.6377 0.3465
H -0.9329 1.9636 0.2988
H -0.0925 1.1839 -1.9068
H -1.8195 1.4485 -1.9836
H -1.2010 -0.7163 -3.0613
H -2.2634 -0.9471 -1.6826
H -0.5465 -2.6070 -1.5568
H 1.8619 -2.0971 -1.4552
H 1.1601 -1.5650 -2.9836
H 1.5473 -0.3894 -1.7359
H -1.2267 -1.7611 0.5740
H 0.5070 -2.0514 0.6489

Vibrational wavenumbers, cm⁻¹: 54, 58, 90, 156, 168, 195, 226, 276, 307, 360, 375, 402, 447, 481, 511, 538, 576, 626, 658, 781, 820, 854, 869, 890, 922, 957, 988, 1016, 1028, 1046, 1057, 1074, 1086, 1117, 1151, 1188, 1200, 1231, 1282, 1294, 1319, 1341, 1353, 1364, 1370, 1380, 1389, 1399, 1402, 1418, 1420, 1482, 1484, 1486, 1490, 1493, 1497, 1510, 1512, 1515, 1749, 3009, 3018, 3019, 3032, 3036, 3039, 3050, 3064, 3072, 3073, 3082, 3086, 3110, 3114, 3121, 3173, 3591
Zero-point energy: 6.907 eV
Entropy at 298.15 K (vibrations below 60 cm^-1 counted as 60): 441.9 J/(mol K)
Rotational constants (GHz): 2.159, 0.583, 0.558

**CC(=O)N[C@@H]1CCC[C@H](C)C1, C9H17NO**

28
CC(=O)N[C@@H]1CCC[C@H](C)C1
C 1.7581 -2.2445 -3.1774
C 1.2344 -0.9811 -2.5379
O 1.3056 0.1011 -3.0963
N 0.6633 -1.1304 -1.3153
C 0.1439 0.0003 -0.5670
C 1.2534 0.7683 0.1441
C 0.6744 1.9376 0.9312
C -0.3779 1.4580 1.9244
C -1.4929 0.6779 1.2330
C -2.5238 0.1736 2.2312
C -0.9085 -0.4767 0.4223
H 1.1919 -2.4295 -4.0879
H 1.6873 -3.1156 -2.5290
H 2.7964 -2.0842 -3.4575
H 0.6874 -2.0322 -0.8749
H -0.3189 0.6666 -1.2984
H 1.9775 1.1101 -0.5950
H 1.7691 0.0831 0.8253
H 1.4704 2.4747 1.4476
H 0.2169 2.6457 0.2340
H 0.0947 0.8074 2.6689
H -0.8046 2.3029 2.4688
H -1.9910 1.3572 0.5318
H -2.9475 0.9966 2.8066
H -2.0649 -0.5244 2.9340
H -3.3407 -0.3447 1.7287
H -0.4502 -1.1946 1.1149
H -1.7040 -1.0033 -0.1104

Vibrational wavenumbers, cm⁻¹: 46, 61, 85, 91, 155, 209, 239, 249, 294, 310, 380, 388, 416, 445, 465, 486, 545, 634, 666, 792, 851, 867, 897, 910, 952, 982, 992, 1000, 1010, 1060, 1062, 1090, 1099, 1133, 1159, 1189, 1203, 1245, 1259, 1290, 1302, 1306, 1338, 1353, 1373, 1381, 1389, 1401, 1405, 1413, 1417, 1480, 1485, 1488, 1495, 1496, 1504, 1506, 1508, 1546, 1741, 2988, 3001, 3012, 3014, 3027, 3027, 3053, 3054, 3066, 3069, 3082, 3097, 3100, 3109, 3138, 3145, 3649
Zero-point energy: 6.891 eV
Entropy at 298.15 K (vibrations below 60 cm^-1 counted as 60): 450.5 J/(mol K)
Rotational constants (GHz): 2.313, 0.561, 0.490